# Deprotonation enthalpies, computed (isolated molecules, 298.15 K, machine-learned potential, ±0.6 kcal/mol)

## COc1[nH]ccc1C(O)(c1ncn[nH]1)C(F)F

| ion formed | atom | deprotonation enthalpy (kcal/mol) |
| --- | --- | --- |
| COc1[n-]ccc1C(O)(c1ncn[nH]1)C(F)F | N | 336.0 |
| COc1[nH]ccc1C(O)(c1ncn[n-]1)C(F)F | N | 337.7 |
| COc1[nH]ccc1C([O-])(c1ncn[nH]1)C(F)F | O | 347.1 |

## C[Si](C)(COCC(F)(F)F)C1CCSC(C(N)=O)C1

| ion formed | atom | deprotonation enthalpy (kcal/mol) |
| --- | --- | --- |
| C[Si](C)(COCC(F)(F)F)C1CCSC(C([NH-])=O)C1 | N | 353.5 |
| C[Si](C)(COCC(F)(F)F)C1CCS[C-](C(N)=O)C1 | C | 360.1 |

## CNCc1nc[nH]n1

| ion formed | atom | deprotonation enthalpy (kcal/mol) |
| --- | --- | --- |
| CNCc1nc[n-]n1 | N | 341.4 |
| C[N-]Cc1nc[nH]n1 | N | 392.4 |

## COC(=O)CCCC(N)=O

| ion formed | atom | deprotonation enthalpy (kcal/mol) |
| --- | --- | --- |
| COC(=O)CCCC([NH-])=O | N | 358.8 |
| COC(=O)CC[CH-]C(N)=O | C | 371.7 |